# Conformers (computed, gas phase, atoms numbered as in the SMILES, hydrogens last, ±0.004 eV)

## N#C[C@H]1N[C@H]2CC[C@@H](O)C[C@H]2[C@@H]1[C@@H](N)C(F)(F)F

| conformer | shape | energy above the lowest (eV) |
| --- | --- | --- |
| 1 | C7-C8-O9-H27 -56°; C11-C12-C13-N14 58°; C12-C13-N14-H33 62°; C12-C13-C15-F16 -177°; N4 on C5 axial; O9 on C8 equatorial; C12 on C11 equatorial | 0.000 |
| 2 | C7-C8-O9-H27 173°; C11-C12-C13-N14 -54°; C12-C13-N14-H33 -166°; C12-C13-C15-F16 -67° | 0.021 |
| 3 | C7-C8-O9-H27 178°; C11-C12-C13-N14 56°; C12-C13-N14-H33 -178°; C12-C13-C15-F16 62°; N4 on C5 axial; O9 on C8 equatorial; C12 on C11 equatorial | 0.021 |
| 4 | C7-C8-O9-H27 -65°; C11-C12-C13-N14 -54°; C12-C13-N14-H33 -167°; C12-C13-C15-F16 174° | 0.026 |
| 5 | C7-C8-O9-H27 176°; C11-C12-C13-N14 -43°; C12-C13-N14-H33 -176°; C12-C13-C15-F16 -178°; N4 on C5 axial; O9 on C8 equatorial; C12 on C11 equatorial | 0.043 |

## N#C[C@H]1N[C@H]2CC[C@@H](O)C[C@@H]2[C@@H]1[C@H](N)C(F)(F)F

| conformer | shape | energy above the lowest (eV) |
| --- | --- | --- |
| 1 | C7-C8-O9-H27 -59°; C11-C12-C13-N14 -64°; C12-C13-N14-H33 -71°; C12-C13-C15-F16 -56°; N4 on C5 equatorial; O9 on C8 axial; C12 on C11 equatorial | 0.000 |
| 2 | C7-C8-O9-H27 52°; C11-C12-C13-N14 -64°; C12-C13-N14-H33 -73°; C12-C13-C15-F16 64°; N4 on C5 equatorial; O9 on C8 axial; C12 on C11 equatorial | 0.063 |
| 3 | C7-C8-O9-H27 -173°; C11-C12-C13-N14 -71°; C12-C13-N14-H33 63°; C12-C13-C15-F16 59°; N4 on C5 equatorial; O9 on C8 axial; C12 on C11 equatorial | 0.079 |
| 4 | C7-C8-O9-H27 50°; C11-C12-C13-N14 -71°; C12-C13-N14-H33 -177°; C12-C13-C15-F16 58°; N4 on C5 equatorial; O9 on C8 axial; C12 on C11 equatorial | 0.135 |
| 5 | C7-C8-O9-H27 -175°; C11-C12-C13-N14 72°; C12-C13-N14-H33 -72°; C12-C13-C15-F16 -51°; N4 on C5 equatorial; O9 on C8 axial; C12 on C11 equatorial | 0.184 |

## C[C@H](c1nnsn1)[C@]1(C)[C@H](Cl)CSC[C@@H]1O[C@H](NN)OC(F)(F)F

| conformer | shape | energy above the lowest (eV) |
| --- | --- | --- |
| 1 | C1-C2-C3-N4 -57°; C1-C2-C8-C9 51°; C14-C15-O16-C17 97°; C15-O16-C17-N18 -161°; O16-C17-N18-N19 68°; C2 on C8 axial; C9 on C8 equatorial; Cl11 on C10 equatorial; O16 on C15 equatorial | 0.000 |
| 2 | C1-C2-C3-N4 125°; C1-C2-C8-C9 55°; C14-C15-O16-C17 100°; C15-O16-C17-N18 60°; O16-C17-N18-N19 171°; C2 on C8 axial; C9 on C8 equatorial; Cl11 on C10 equatorial; O16 on C15 equatorial | 0.066 |
| 3 | C1-C2-C3-N4 -55°; C1-C2-C8-C9 46°; C14-C15-O16-C17 81°; C15-O16-C17-N18 180°; O16-C17-N18-N19 -55°; C2 on C8 axial; C9 on C8 equatorial; Cl11 on C10 equatorial; O16 on C15 equatorial | 0.082 |
| 4 | C1-C2-C3-N4 -55°; C1-C2-C8-C9 53°; C14-C15-O16-C17 111°; C15-O16-C17-N18 -60°; O16-C17-N18-N19 -64°; C2 on C8 axial; C9 on C8 equatorial; Cl11 on C10 equatorial; O16 on C15 equatorial | 0.102 |
| 5 | C1-C2-C3-N4 -35°; C1-C2-C8-C9 69°; C14-C15-O16-C17 68°; C15-O16-C17-N18 41°; O16-C17-N18-N19 166°; C2 on C8 equatorial; C9 on C8 axial; Cl11 on C10 axial; O16 on C15 axial | 0.206 |

## C[C@H](c1nnsn1)[C@]1(C)[C@H](Cl)CSC[C@@H]1O[C@@H](NN)OC(F)(F)F

| conformer | shape | energy above the lowest (eV) |
| --- | --- | --- |
| 1 | C1-C2-C3-N4 -56°; C1-C2-C8-C9 47°; C14-C15-O16-C17 108°; C15-O16-C17-N18 167°; O16-C17-N18-N19 -71°; C2 on C8 axial; C9 on C8 equatorial; Cl11 on C10 equatorial; O16 on C15 equatorial | 0.000 |
| 2 | C1-C2-C3-N4 -36°; C1-C2-C8-C9 71°; C14-C15-O16-C17 100°; C15-O16-C17-N18 168°; O16-C17-N18-N19 171°; C2 on C8 equatorial; C9 on C8 axial; Cl11 on C10 axial; O16 on C15 axial | 0.109 |
| 3 | C1-C2-C3-N4 -56°; C1-C2-C8-C9 -72°; C14-C15-O16-C17 87°; C15-O16-C17-N18 83°; O16-C17-N18-N19 177°; C2 on C8 axial; C9 on C8 equatorial; Cl11 on C10 equatorial; O16 on C15 equatorial | 0.225 |
| 4 | C1-C2-C3-N4 -56°; C1-C2-C8-C9 -68°; C14-C15-O16-C17 106°; C15-O16-C17-N18 164°; O16-C17-N18-N19 178°; C2 on C8 axial; C9 on C8 equatorial; Cl11 on C10 equatorial; O16 on C15 equatorial | 0.247 |
| 5 | C1-C2-C3-N4 155°; C1-C2-C8-C9 71°; C14-C15-O16-C17 63°; C15-O16-C17-N18 71°; O16-C17-N18-N19 -79°; C2 on C8 equatorial; C9 on C8 axial; Cl11 on C10 axial; O16 on C15 axial | 0.251 |

## C[C@H](c1nnsn1)[C@]1(C)[C@@H](Cl)CSC[C@H]1O[C@@H](NN)OC(F)(F)F

| conformer | shape | energy above the lowest (eV) |
| --- | --- | --- |
| 1 | C1-C2-C3-N4 165°; C1-C2-C8-C9 -29°; C14-C15-O16-C17 -61°; C15-O16-C17-N18 -176°; O16-C17-N18-N19 55°; C2 on C8 equatorial; C9 on C8 axial; Cl11 on C10 equatorial; O16 on C15 equatorial | 0.000 |
| 2 | C1-C2-C3-N4 -57°; C1-C2-C8-C9 -58°; C14-C15-O16-C17 -60°; C15-O16-C17-N18 -39°; O16-C17-N18-N19 -76°; C2 on C8 equatorial; C9 on C8 axial; Cl11 on C10 equatorial; O16 on C15 equatorial; hydrogen bond N19-H···N4 2.17 Å | 0.039 |
| 3 | C1-C2-C3-N4 -67°; C1-C2-C8-C9 -63°; C14-C15-O16-C17 -78°; C15-O16-C17-N18 168°; O16-C17-N18-N19 171°; C2 on C8 equatorial; C9 on C8 axial; Cl11 on C10 equatorial; O16 on C15 equatorial | 0.079 |
| 4 | C1-C2-C3-N4 69°; C1-C2-C8-C9 -57°; C14-C15-O16-C17 -67°; C15-O16-C17-N18 107°; O16-C17-N18-N19 178°; C2 on C8 equatorial; C9 on C8 axial; Cl11 on C10 equatorial; O16 on C15 equatorial | 0.099 |
| 5 | C1-C2-C3-N4 -36°; C1-C2-C8-C9 -46°; C14-C15-O16-C17 -64°; C15-O16-C17-N18 176°; O16-C17-N18-N19 48° | 0.180 |

## C=C[C@H](S/C=C/B(O)O)C1CCC1

| conformer | shape | energy above the lowest (eV) |
| --- | --- | --- |
| 1 | C1-C2-C3-S4 -116°; C2-C3-S4-C5 64°; C3-S4-C5-C6 176°; C5-C6-B7-O8 180°; C6-B7-O8-H20 0° | 0.000 |
| 2 | C1-C2-C3-S4 -115°; C2-C3-S4-C5 65°; C3-S4-C5-C6 169°; C5-C6-B7-O8 180°; C6-B7-O8-H20 0° | 0.021 |
| 3 | C1-C2-C3-S4 -119°; C2-C3-S4-C5 60°; C3-S4-C5-C6 174°; C5-C6-B7-O8 -179°; C6-B7-O8-H20 0° | 0.037 |